Conformers, computed (isolated molecules, atoms numbered as in the SMILES, hydrogens last, ±0.1 kcal/mol):

CN(C)[C@H]1CC[C@H](C2CC2)C1

conformer	shape	ΔE (kcal/mol)
1	C1-N2-C4-C5 62°; C6-C7-C8-C9 84°	0.00
2	C1-N2-C4-C5 59°; C6-C7-C8-C9 -154°	0.31
3	C1-N2-C4-C5 61°; C6-C7-C8-C9 27°	0.58
4	C1-N2-C4-C5 165°; C6-C7-C8-C9 156°	0.89
5	C1-N2-C4-C5 62°; C6-C7-C8-C9 36°	1.72

CN(C)[C@H]1CC[C@@H](C2CC2)C1

conformer	shape	ΔE (kcal/mol)
1	C1-N2-C4-C5 -176°; C6-C7-C8-C9 -157°	0.00
2	C1-N2-C4-C5 -177°; C6-C7-C8-C9 35°	1.28
3	C1-N2-C4-C5 61°; C6-C7-C8-C9 75°	1.31
4	C1-N2-C4-C5 -176°; C6-C7-C8-C9 -86°	1.46
5	C1-N2-C4-C5 -51°; C6-C7-C8-C9 -86°	1.69

O=C(O)[C@H](CCl)Nc1ccc(C(F)(F)F)cc1

conformer	shape	ΔE (kcal/mol)
1	O1-C2-O3-H18 -2°; O1-C2-C4-C5 126°; C2-C4-C5-Cl6 -55°; C2-C4-N7-C8 -145°; C4-N7-C8-C9 164°	0.00
2	O1-C2-O3-H18 -2°; O1-C2-C4-C5 117°; C2-C4-C5-Cl6 -59°; C2-C4-N7-C8 -178°; C4-N7-C8-C9 25°	0.00
3	O1-C2-O3-H18 0°; O1-C2-C4-C5 -68°; C2-C4-C5-Cl6 -68°; C2-C4-N7-C8 -63°; C4-N7-C8-C9 -18°	0.40
4	O1-C2-O3-H18 0°; O1-C2-C4-C5 113°; C2-C4-C5-Cl6 175°; C2-C4-N7-C8 -120°; C4-N7-C8-C9 -34°; hydrogen bond N7-H···O1 2.19 Å	1.30
5	O1-C2-O3-H18 1°; O1-C2-C4-C5 -61°; C2-C4-C5-Cl6 -65°; C2-C4-N7-C8 -175°; C4-N7-C8-C9 -157°	1.39

C=C/C=C(/CCO)C(=O)C(F)(F)F

conformer	shape	ΔE (kcal/mol)
1	C1-C2-C3-C4 180°; C3-C4-C5-C6 -99°; C4-C5-C6-O7 64°; C5-C6-O7-H22 -64°; C3-C4-C8-O9 32°	0.00
2	C1-C2-C3-C4 -180°; C3-C4-C5-C6 125°; C4-C5-C6-O7 63°; C5-C6-O7-H22 -160°; C3-C4-C8-O9 -53°	0.75
3	C1-C2-C3-C4 179°; C3-C4-C5-C6 -101°; C4-C5-C6-O7 -179°; C5-C6-O7-H22 69°; C3-C4-C8-O9 30°	0.94
4	C1-C2-C3-C4 180°; C3-C4-C5-C6 -107°; C4-C5-C6-O7 -56°; C5-C6-O7-H22 171°; C3-C4-C8-O9 -121°	1.12
5	C1-C2-C3-C4 -179°; C3-C4-C5-C6 6°; C4-C5-C6-O7 -67°; C5-C6-O7-H22 -61°; C3-C4-C8-O9 -32°	1.74

CO[C@](O)(CC1CC1)C(=O)O

conformer	shape	ΔE (kcal/mol)
1	C1-O2-C3-O4 -57°; O2-C3-O4-H15 114°; O2-C3-C5-C6 -176°; C3-C5-C6-C7 90°; O2-C3-C9-O10 -120°; hydrogen bond O4-H···O10 2.03 Å	0.00
2	C1-O2-C3-O4 -58°; O2-C3-O4-H15 114°; O2-C3-C5-C6 -170°; C3-C5-C6-C7 -152°; O2-C3-C9-O10 -118°; hydrogen bond O4-H···O10 2.03 Å	0.90
3	C1-O2-C3-O4 -64°; O2-C3-O4-H15 -78°; O2-C3-C5-C6 64°; C3-C5-C6-C7 87°; O2-C3-C9-O10 53°; hydrogen bond O11-H···O4 1.88 Å	1.00
4	C1-O2-C3-O4 -49°; O2-C3-O4-H15 131°; O2-C3-C5-C6 -54°; C3-C5-C6-C7 -88°; O2-C3-C9-O10 -145°; hydrogen bond O4-H···O10 2.06 Å; hydrogen bond O11-H···O2 2.16 Å	1.02
5	C1-O2-C3-O4 61°; O2-C3-O4-H15 86°; O2-C3-C5-C6 -165°; C3-C5-C6-C7 -82°; O2-C3-C9-O10 -105°; hydrogen bond O4-H···O10 2.12 Å	1.91

C1CC[C@H]2[C@H](C1)CC[C@H]1CNCC[C@@H]12

conformer	shape	ΔE (kcal/mol)
1	C14 on C4 equatorial; C7 on C5 equatorial; C3 on C4 equatorial; C6 on C5 equatorial; C10 on C9 equatorial; C13 on C14 equatorial; C8 on C9 equatorial; C4 on C14 equatorial	0.00
2	differs in other angles	5.58
3	differs in other angles	5.59